# Computed reaction enthalpies from bond strengths (gas phase, 298.15 K, bond dissociation enthalpies in kJ/mol, machine-learned potential, ±3 kJ/mol)

Cc1ccc2c(Cc3ccccc3)c[nH]c2c1 + hydrogen ([H][H]) -> Cc1ccc2cc[nH]c2c1 + toluene (Cc1ccccc1); broken C-C in Cc1ccc2c(Cc3ccccc3)c[nH]c2c1 411.7, H-H in hydrogen ([H][H]) 435.4; formed C-H in Cc1ccc2cc[nH]c2c1 501.1, C-H in toluene (Cc1ccccc1) 374.7; ΔH 847.1 - 875.8 = -28.7 kJ/mol